# Calculated reaction thermochemistry (gas phase, 298.15 K, ±0.4 to 0.9 kcal/mol)

| reaction | ΔH (kcal/mol) |
| --- | --- |
| OC(=CCl)COc1ccccc1 + C → CC(O)=CCl + COc1ccccc1 | 2.1 |
| OC(=CCl)COc1ccccc1 + [H][H] → OC(CCl)COc1ccccc1 | -26.4 |
| OC(=CCl)COc1ccccc1 + ClCl → OC(=CCl)COc1ccccc1Cl + Cl | -27.6 |
| OC(=CCl)COc1ccccc1 + Cl → OC(Cl)(CCl)COc1ccccc1 | -14.0 |
| OC(=CF)C[SiH3] + O → OC(F)C(O)C[SiH3] | -17.5 |
| OC(=CF)C[SiH3] + ClCl → OC(=CF)C([SiH3])Cl + Cl | -25.2 |
| OC(=CF)C[SiH3] + [H][H] → OC(CF)C[SiH3] | -26.5 |
| OC(=CF)C[SiH3] + Br → OC(C[SiH3])C(F)Br | -13.8 |
| OC(=COC(F)(F)F)CC1CCC1 + Cl → OC(CC1CCC1)C(Cl)OC(F)(F)F | -9.3 |
| OC(=COC(F)(F)F)CC1CCC1 + Br → OC(CC1CCC1)C(Br)OC(F)(F)F | -11.2 |
| OC(=COC(F)(F)F)CC1CCC1 + ClCl → OC(=COC(F)(F)F)CC1CCC1Cl + Cl | -32.2 |
| OC(=COC(F)(F)F)CC1CCC1 + Br → OC(Br)(COC(F)(F)F)CC1CCC1 | -15.2 |
| OC(=COC(F)(F)F)COC(F)(F)F + Cl → OC(COC(F)(F)F)C(Cl)OC(F)(F)F | -11.8 |
| OC(=COC(F)(F)F)COC(F)(F)F + BrBr → OC(Br)(COC(F)(F)F)C(Br)OC(F)(F)F | -23.2 |
| OC(=COC(F)(F)F)COC(F)(F)F + C → CC(O)=COC(F)(F)F + COC(F)(F)F | 0.2 |
| OC(=COC(F)(F)F)COC(F)(F)F + O → OC(O)(COC(F)(F)F)COC(F)(F)F | -16.4 |
| OC(=Cc1ccc(F)cc1)CCCl + ClCl → OC(=Cc1ccc(F)c(Cl)c1)CCCl + Cl | -26.6 |
| OC(=Cc1ccc(F)cc1)CCCl + [H][H] → OC(CCCl)Cc1ccc(F)cc1 | -23.6 |
| OC(=Cc1ccc(F)cc1)CCCl + C → CC(O)=Cc1ccc(F)cc1 + CCCl | 2.2 |
| OC(=Cc1ccc(F)cc1)CCCl + BrBr → OC(Br)(CCCl)C(Br)c1ccc(F)cc1 | -23.1 |
| OC(=Cc1ccco1)COc1ccccc1 + C → C=C(O)COc1ccccc1 + Cc1ccco1 | 9.4 |
| OC(=Cc1ccco1)COc1ccccc1 + O → OC(O)(COc1ccccc1)Cc1ccco1 | -11.0 |
| OC(=Cc1ccco1)COc1ccccc1 + ClCl → OC(=Cc1ccco1)C(Cl)Oc1ccccc1 + Cl | -29.6 |
| OC(=Cc1ccco1)COc1ccccc1 + [H][H] → OC(COc1ccccc1)Cc1ccco1 | -21.1 |
| OC(=Cc1cccs1)CCF + O → OC(O)(CCF)Cc1cccs1 | -14.1 |
| OC(=Cc1cccs1)CCF + [H][H] → OC(CCF)Cc1cccs1 | -22.6 |
| OC(=Cc1cccs1)CCF + ClCl → OC(=Cc1ccc(Cl)s1)CCF + Cl | -25.6 |
| OC(=Cc1cccs1)CCF + Cl → OC(CCF)C(Cl)c1cccs1 | -7.0 |
| OC(=Cc1cccs1)COC(F)(F)F + ClCl → OC(=Cc1cccs1)C(Cl)OC(F)(F)F + Cl | -26.8 |
| OC(=Cc1cccs1)COC(F)(F)F + ClCl → OC(=Cc1ccc(Cl)s1)COC(F)(F)F + Cl | -24.9 |
| OC(=Cc1cccs1)COC(F)(F)F + Br → OC(Br)(COC(F)(F)F)Cc1cccs1 | -14.2 |
| OC(=Cc1cccs1)COC(F)(F)F + Br → OC(COC(F)(F)F)C(Br)c1cccs1 | -10.5 |